Isomers of C9H10ClNO3S, calculated (isolated molecules, 298.15 K, ±0.2 kcal/mol)

isomer: ΔH relative to the lowest isomer listed (kcal/mol)
CS(=O)(=O)/C(Cc1ccc(Cl)cc1)=N/O: 0.0
CS(=O)(=O)/C(Cc1ccc(Cl)cc1)=N\O: 2.3